Bond dissociation enthalpy by substituent, computed (isolated molecules, 298.15 K, ±0.019 eV)

substituent,molecule,product,bond dissociation enthalpy (eV)
H,COC(=N)C[SiH3],C[O] + N=[C]C[SiH3],4.229
chloro,N=C(C[SiH3])OCCl,N=[C]C[SiH3] + [O]CCl,4.048
hydroxy,N=C(C[SiH3])OCO,N=[C]C[SiH3] + [O]CO,4.249
dihydroxyboryl,N=C(C[SiH3])OCB(O)O,N=[C]C[SiH3] + [O]CB(O)O,4.168
cyanomethyl,N#CCCOC(=N)C[SiH3],N#CCC[O] + N=[C]C[SiH3],4.270

substituent,molecule,product,bond dissociation enthalpy (eV)
mercapto,ON1CCC(S)CC1,ON1C[CH]C(S)CC1 + [H],4.325
methylsulfonyl,CS(=O)(=O)C1CCN(O)CC1,CS(=O)(=O)C1[CH]CN(O)CC1 + [H],4.315
methylthio,CSC1CCN(O)CC1,CSC1[CH]CN(O)CC1 + [H],4.297
hydroxy,OC1CCN(O)CC1,OC1[CH]CN(O)CC1 + [H],4.375
aminomethyl,NCC1CCN(O)CC1,NCC1[CH]CN(O)CC1 + [H],4.335